Conformers of CN[C@@H]1S[C@@H](C(=O)O)C[C@H](F)[C@@H](C=O)C[C@H]1CO (calculated, isolated molecules, atoms numbered as in the SMILES, hydrogens last, machine-learned potential, ±0.004 eV)

{"conformer": "1", "shape": "C1-N2-C3-S4 -69°; S4-C5-C6-O7 91°; C5-C6-O8-H25 177°; C10-C12-C13-O14 139°; C15-C16-C17-O18 64°", "energy_above_the_lowest_ev": 0.000}
{"conformer": "2", "shape": "C1-N2-C3-S4 -80°; S4-C5-C6-O7 115°; C5-C6-O8-H25 4°; C10-C12-C13-O14 122°; C15-C16-C17-O18 62°; hydrogen bond O8-H···N2 1.86 Å", "energy_above_the_lowest_ev": 0.057}
{"conformer": "3", "shape": "C1-N2-C3-S4 -68°; S4-C5-C6-O7 118°; C5-C6-O8-H25 11°; C10-C12-C13-O14 139°; C15-C16-C17-O18 -164°; hydrogen bond O18-H···N2 1.98 Å", "energy_above_the_lowest_ev": 0.068}
{"conformer": "4", "shape": "C1-N2-C3-S4 57°; S4-C5-C6-O7 93°; C5-C6-O8-H25 177°; C10-C12-C13-O14 128°; C15-C16-C17-O18 -169°; hydrogen bond O18-H···N2 1.99 Å", "energy_above_the_lowest_ev": 0.069}
{"conformer": "5", "shape": "C1-N2-C3-S4 -81°; S4-C5-C6-O7 92°; C5-C6-O8-H25 176°; C10-C12-C13-O14 135°; C15-C16-C17-O18 -156°; hydrogen bond N2-H···O18 1.96 Å", "energy_above_the_lowest_ev": 0.099}